## Computed conformers (gas phase, atoms numbered as in the SMILES, hydrogens last, machine-learned potential, ±0.004 eV)

### CCc1ccc(C(C)(C)C)c([N+](=O)[O-])c1S(=O)(=O)Nc1nnc[nH]1

conformer  shape                                                                                                                                                                    ΔE (eV)
1          C1-C2-C3-C4 88°; C5-C6-C7-C8 -142°; C6-C11-N12-O13 72°; C11-C15-S16-O17 174°; C15-S16-N19-C20 -77°; hydrogen bond N19-H···O14 2.00 Å                                     0.000
2          C1-C2-C3-C4 -22°; C5-C6-C7-C8 140°; C6-C11-N12-O13 96°; C11-C15-S16-O17 128°; C15-S16-N19-C20 50°                                                                        0.010
3          C1-C2-C3-C4 -16°; C5-C6-C7-C8 100°; C6-C11-N12-O13 83°; C11-C15-S16-O17 -10°; C15-S16-N19-C20 51°                                                                        0.019
4          C1-C2-C3-C4 100°; C5-C6-C7-C8 -138°; C6-C11-N12-O13 71°; C11-C15-S16-O17 34°; C15-S16-N19-C20 -147°; hydrogen bond N19-H···O14 2.10 Å; hydrogen bond N24-H···O18 2.09 Å  0.117
5          C1-C2-C3-C4 85°; C5-C6-C7-C8 135°; C6-C11-N12-O13 -71°; C11-C15-S16-O17 -159°; C15-S16-N19-C20 158°; hydrogen bond N19-H···O14 2.19 Å; hydrogen bond N24-H···O17 2.11 Å  0.122

### CCc1ccc(C(C)(C)C)nc1NC

conformer  shape                                                      ΔE (eV)
1          C1-C2-C3-C4 -3°; C5-C6-C7-C8 0°; N11-C12-N13-C14 -13°      0.000
2          C1-C2-C3-C4 100°; C5-C6-C7-C8 -121°; N11-C12-N13-C14 -12°  0.004
3          C1-C2-C3-C4 -98°; C5-C6-C7-C8 -58°; N11-C12-N13-C14 12°    0.056
4          C1-C2-C3-C4 78°; C5-C6-C7-C8 0°; N11-C12-N13-C14 -121°     0.177

### CCc1ccc(C(C)(C)CC(=O)[C@@H]2CCc3cccnc3N2)cn1

conformer  shape                                                                                               ΔE (eV)
1          C1-C2-C3-C4 105°; C5-C6-C7-C8 146°; C6-C7-C10-C11 -57°; C7-C10-C11-O12 -79°; C10-C11-C13-C14 109°   0.000
2          C1-C2-C3-C4 108°; C5-C6-C7-C8 123°; C6-C7-C10-C11 52°; C7-C10-C11-O12 34°; C10-C11-C13-C14 -57°     0.086
3          C1-C2-C3-C4 109°; C5-C6-C7-C8 134°; C6-C7-C10-C11 54°; C7-C10-C11-O12 36°; C10-C11-C13-C14 85°      0.098
4          C1-C2-C3-C4 109°; C5-C6-C7-C8 -122°; C6-C7-C10-C11 -62°; C7-C10-C11-O12 6°; C10-C11-C13-C14 -55°    0.111
5          C1-C2-C3-C4 -115°; C5-C6-C7-C8 -117°; C6-C7-C10-C11 176°; C7-C10-C11-O12 15°; C10-C11-C13-C14 -55°  0.177

### CCc1ccc([C@@](C)(O)n2cnnc2)c(S(C)(=O)=O)c1

conformer  shape                                                                                                                          ΔE (eV)
1          C1-C2-C3-C4 94°; C5-C6-C7-C8 -3°; C6-C7-O9-H31 55°; C6-C7-N10-C11 -136°; C6-C15-S16-C17 -89°; hydrogen bond O9-H···O19 1.72 Å  0.000
2          C1-C2-C3-C4 89°; C5-C6-C7-C8 59°; C6-C7-O9-H31 56°; C6-C7-N10-C11 -49°; C6-C15-S16-C17 77°; hydrogen bond O9-H···O19 1.78 Å    0.152
3          C1-C2-C3-C4 91°; C5-C6-C7-C8 57°; C6-C7-O9-H31 57°; C6-C7-N10-C11 131°; C6-C15-S16-C17 78°; hydrogen bond O9-H···O18 1.78 Å    0.153
4          C1-C2-C3-C4 -174°; C5-C6-C7-C8 58°; C6-C7-O9-H31 57°; C6-C7-N10-C11 139°; C6-C15-S16-C17 77°; hydrogen bond O9-H···O18 1.78 Å  0.177

### CCc1ccc(/C(C)=C/SC)c(CN)c1S(C)(=O)=O

conformer  shape                                                                                                                                ΔE (eV)
1          C1-C2-C3-C4 -84°; C5-C6-C7-C8 -57°; C7-C9-S10-C11 -179°; C6-C12-C13-N14 92°; C12-C13-N14-H36 76°; hydrogen bond N14-H···O19 2.12 Å   0.000
2          C1-C2-C3-C4 -83°; C5-C6-C7-C8 -86°; C7-C9-S10-C11 -148°; C6-C12-C13-N14 89°; C12-C13-N14-H36 -53°; hydrogen bond N14-H···O19 2.20 Å  0.013
3          C1-C2-C3-C4 83°; C5-C6-C7-C8 106°; C7-C9-S10-C11 154°; C6-C12-C13-N14 112°; C12-C13-N14-H36 -139°; hydrogen bond N14-H···O18 2.20 Å  0.016
4          C1-C2-C3-C4 84°; C5-C6-C7-C8 -98°; C7-C9-S10-C11 -155°; C6-C12-C13-N14 102°; C12-C13-N14-H36 -73°                                    0.028
5          C1-C2-C3-C4 81°; C5-C6-C7-C8 102°; C7-C9-S10-C11 157°; C6-C12-C13-N14 113°; C12-C13-N14-H36 -81°                                     0.042

### CCc1ccc(/C(C)=C\SC)c(CN)c1S(C)(=O)=O

conformer  shape                                                                                                                                ΔE (eV)
1          C1-C2-C3-C4 83°; C5-C6-C7-C8 -92°; C7-C9-S10-C11 176°; C6-C12-C13-N14 104°; C12-C13-N14-H36 -70°                                     0.000
2          C1-C2-C3-C4 -98°; C5-C6-C7-C8 -83°; C7-C9-S10-C11 174°; C6-C12-C13-N14 -85°; C12-C13-N14-H36 169°; hydrogen bond N14-H···O18 2.26 Å  0.034
3          C1-C2-C3-C4 83°; C5-C6-C7-C8 81°; C7-C9-S10-C11 16°; C6-C12-C13-N14 -89°; C12-C13-N14-H36 56°; hydrogen bond N14-H···O18 2.19 Å      0.073
4          C1-C2-C3-C4 82°; C5-C6-C7-C8 83°; C7-C9-S10-C11 179°; C6-C12-C13-N14 111°; C12-C13-N14-H36 161°                                      0.080